## Computed geometry (gas phase, Å, at the energy minimum)

### CC(=O)N[C@](O)(c1nnc[nH]1)[C@@H]1CCCc2ccccc21, C15H18N4O2

Rotational constants (GHz): 0.437, 0.314, 0.205

39
CC(=O)N[C@](O)(c1nnc[nH]1)[C@@H]1CCCc2ccccc21 C15H18N4O2
C 2.278 0.930 0.125
C -2.819 0.183 -1.686
C 1.422 -0.337 1.990
H -4.680 -0.274 -2.583
H 0.526 1.199 -2.257
H 0.581 -0.675 2.583
C -0.315 1.993 -0.435
C 2.709 -0.665 2.389
C -0.240 0.728 0.422
N -2.329 -0.230 -0.499
H -0.831 0.890 1.328
C 2.122 1.918 -1.006
H -1.322 2.125 -0.830
H -4.534 1.379 -2.005
O -2.097 0.426 -2.652
H 4.413 0.967 -0.033
H -0.123 2.842 0.227
H 2.864 -1.256 3.280
C -0.913 -0.514 -0.241
C 3.571 0.584 0.531
N -0.073 -2.725 0.609
C 1.186 0.432 0.843
H -2.961 -0.497 0.239
C 3.794 -0.215 1.641
H -4.820 0.067 -0.844
C -4.312 0.342 -1.766
N -1.679 -1.793 1.764
N -1.330 -2.977 2.390
H 4.803 -0.466 1.935
H -0.657 -0.473 -2.134
H 2.420 2.898 -0.620
O -0.261 -0.969 -1.392
H 0.127 -4.436 1.899
C -0.367 -3.507 1.682
H 0.603 2.938 -2.133
C 0.709 2.014 -1.563
H 2.831 1.676 -1.799
C -0.910 -1.671 0.716
H 0.611 -2.852 -0.116

### CC(=O)/C=N/C(=O)CC(C)C, C8H13NO2

Rotational constants (GHz): 2.605, 0.424, 0.408

24
CC(=O)/C=N/C(=O)CC(C)C C8H13NO2
C -0.579 -0.858 0.211
N 0.858 0.484 -1.242
C -2.040 -2.244 1.681
H -1.236 -2.385 2.406
H 3.602 -0.043 -1.787
H -2.703 -0.794 0.248
H -1.187 0.168 2.713
H 4.399 1.215 -2.771
H -2.935 0.220 2.505
C -1.986 0.245 1.972
H 0.273 -0.843 0.897
C -1.896 -0.903 0.974
H -2.005 -3.074 0.975
O -1.374 1.003 -1.099
H -1.906 1.211 1.475
H 2.815 0.531 -3.239
C 3.449 0.838 -2.409
C -0.458 0.312 -0.729
O 3.254 2.995 -1.384
C 1.399 1.621 -1.069
H -0.449 -1.754 -0.403
H -2.985 -2.298 2.220
H 0.922 2.443 -0.532
C 2.766 1.909 -1.613

### C=CCBC[SiH3], C4H11BSi

Rotational constants (GHz): 5.048, 1.348, 1.222

17
C=CCBC[SiH3] C4H11BSi
H 2.142 -0.786 1.164
H 0.259 -1.667 -1.802
H 1.524 0.415 -0.013
H -0.877 3.104 -1.324
H -0.252 -1.340 2.074
H -1.613 0.874 1.565
C -1.291 0.287 0.696
H 2.643 -1.770 -1.579
B -0.067 -0.577 1.171
C -1.075 1.182 -0.481
H -0.891 0.694 -1.433
C -1.063 2.514 -0.438
H 1.245 -3.196 -0.248
C 1.319 -0.530 0.494
H -1.245 3.047 0.487
H -2.125 -0.401 0.511
Si 1.367 -1.852 -0.843